Conformers, computed (gas phase, atoms numbered as in the SMILES, hydrogens last, ±0.004 eV)

c1ccc(O[N@@]2C[C@@H]2C2CCC2)cc1

conformer: shape | energy above the lowest (eV)
- 1: C3-C4-O5-N6 -179°; C4-O5-N6-C7 -159°; C7-C8-C9-C10 95° | 0.000
- 2: C3-C4-O5-N6 173°; C4-O5-N6-C7 -176°; C7-C8-C9-C10 -142° | 0.001
- 3: C3-C4-O5-N6 -2°; C4-O5-N6-C7 99°; C7-C8-C9-C10 97° | 0.023
- 4: C3-C4-O5-N6 -3°; C4-O5-N6-C7 -165°; C7-C8-C9-C10 97° | 0.034

c1ccc(O[N@@]2C[C@H]2C2CCC2)cc1

- 1: C3-C4-O5-N6 179°; C4-O5-N6-C7 -164°; C7-C8-C9-C10 -100° | 0.000
- 2: C3-C4-O5-N6 -4°; C4-O5-N6-C7 -160°; C7-C8-C9-C10 -98° | 0.000
- 3: C3-C4-O5-N6 180°; C4-O5-N6-C7 -163°; C7-C8-C9-C10 4° | 0.046
- 4: C3-C4-O5-N6 177°; C4-O5-N6-C7 -170°; C7-C8-C9-C10 158° | 0.055

c1nc2c(c3cnnnc13)CCCC2

conformer: shape; energy above the lowest (eV)
- 1: differs in other angles; 0.000
- 2: differs in other angles; 0.162

C=CCS(=O)(=O)NCC=O

conformer: shape | energy above the lowest (eV)
- 1: C1-C2-C3-S4 -111°; C2-C3-S4-O5 -51°; C3-S4-N7-C8 -101°; S4-N7-C8-C9 -139°; N7-C8-C9-O10 2° | 0.000
- 2: C1-C2-C3-S4 -120°; C2-C3-S4-O5 -44°; C3-S4-N7-C8 -74°; S4-N7-C8-C9 115°; N7-C8-C9-O10 3° | 0.012
- 3: C1-C2-C3-S4 109°; C2-C3-S4-O5 51°; C3-S4-N7-C8 -74°; S4-N7-C8-C9 154°; N7-C8-C9-O10 -7° | 0.031
- 4: C1-C2-C3-S4 111°; C2-C3-S4-O5 -178°; C3-S4-N7-C8 -108°; S4-N7-C8-C9 81°; N7-C8-C9-O10 1° | 0.045
- 5: C1-C2-C3-S4 -94°; C2-C3-S4-O5 55°; C3-S4-N7-C8 -81°; S4-N7-C8-C9 94°; N7-C8-C9-O10 0° | 0.055

COC[C@@](O)(C#N)CP(C)C

- 1: C1-O2-C3-C4 -178°; O2-C3-C4-O5 -52°; C3-C4-O5-H17 44°; C3-C4-C8-P9 -60°; C4-C8-P9-C10 166°; hydrogen bond O5-H···O2 2.15 Å | 0.000
- 2: C1-O2-C3-C4 173°; O2-C3-C4-O5 180°; C3-C4-O5-H17 -169°; C3-C4-C8-P9 174°; C4-C8-P9-C10 -161° | 0.015
- 3: C1-O2-C3-C4 -179°; O2-C3-C4-O5 -53°; C3-C4-O5-H17 46°; C3-C4-C8-P9 177°; C4-C8-P9-C10 -89°; hydrogen bond O5-H···O2 2.18 Å | 0.038
- 4: C1-O2-C3-C4 -175°; O2-C3-C4-O5 59°; C3-C4-O5-H17 -45°; C3-C4-C8-P9 -61°; C4-C8-P9-C10 -94°; hydrogen bond O5-H···O2 2.20 Å | 0.040
- 5: C1-O2-C3-C4 -178°; O2-C3-C4-O5 -53°; C3-C4-O5-H17 46°; C3-C4-C8-P9 -58°; C4-C8-P9-C10 97°; hydrogen bond O5-H···O2 2.18 Å | 0.063

C[C@@H](/C=N\O)[C@H](C)n1c(N)nnc1Br

- 1: C1-C2-C3-N4 -138°; C3-N4-O5-H20 177°; C1-C2-C6-C7 177°; C2-C6-N8-C9 59°; N8-C9-N10-H25 -180° | 0.000
- 2: C1-C2-C3-N4 -144°; C3-N4-O5-H20 -179°; C1-C2-C6-C7 -63°; C2-C6-N8-C9 89°; N8-C9-N10-H25 172° | 0.024
- 3: C1-C2-C3-N4 -137°; C3-N4-O5-H20 177°; C1-C2-C6-C7 175°; C2-C6-N8-C9 -114°; N8-C9-N10-H25 174° | 0.034
- 4: C1-C2-C3-N4 -155°; C3-N4-O5-H20 177°; C1-C2-C6-C7 66°; C2-C6-N8-C9 -97°; N8-C9-N10-H25 63° | 0.045